Interaction energies, computed (isolated molecules, molecules kept rigid in the shapes that they have in contact, zero with the same shapes far apart, machine-learned potential, ±0.1 kcal/mol)

O/N=C(/F)CCl and phenol, Oc1ccccc1, N···O

distance (Å)	interaction energy (kcal/mol)
2.38	-2.5
2.58	-7.7
2.78	-8.8
2.98	-8.2
3.18	-7.0
3.48	-5.0
3.78	-3.5
4.28	-1.8
4.78	-1.0
5.78	-0.4
6.78	-0.2
8.78	0.0

NCCC=S and c1cnc[nH]1, S···N

distance (Å)	interaction energy (kcal/mol)
3.10	-6.0
3.30	-8.5
3.50	-9.1
3.70	-8.8
3.90	-8.0
4.20	-6.5
4.50	-5.1
5.00	-3.4
5.50	-2.3
6.50	-1.1
7.50	-0.6
9.50	-0.2

C=C=CCCO and formaldehyde, C=O, H···O

distance (Å)	interaction energy (kcal/mol)
1.56	-1.2
1.76	-4.9
1.96	-5.7
2.16	-5.3
2.36	-4.5
2.66	-3.4
2.96	-2.4
3.46	-1.5
3.96	-0.9
4.96	-0.4
5.96	-0.2
7.96	-0.1

CCC(=O)Cl and acetone, CC(C)=O, Cl···C

distance (Å)	interaction energy (kcal/mol)
3.05	-3.7
3.25	-6.0
3.45	-6.5
3.65	-6.2
3.85	-5.5
4.15	-4.5
4.45	-3.5
4.95	-2.3
5.45	-1.6
6.45	-0.8
7.45	-0.5
9.45	-0.2